Reaction enthalpies from bond strengths (calculated, isolated molecules, 298.15 K, bond dissociation enthalpies in kJ/mol, from a machine-learned potential, ±2 kJ/mol)

CC1COC(C2CC2)C1 + ClCl → ClC1COC(C2CC2)C1 + CCl; broken C-C in CC1COC(C2CC2)C1 368, Cl-Cl in ClCl 242; formed C-Cl in ClC1COC(C2CC2)C1 348, C-Cl in CCl 350; ΔH 610 - 698 = -88 kJ/mol

CC1COC(C=O)C1 + [H][H] → C + O=CC1CCCO1; broken C-C in CC1COC(C=O)C1 371, H-H in [H][H] 435; formed C-H in C 438, C-H in O=CC1CCCO1 413; ΔH 806 - 851 = -45 kJ/mol